Computed isomers (isolated molecules, 298.15 K):

**C8H15NO2 (±0.9 kJ/mol)**

| isomer | ΔH relative to the lowest isomer listed (kJ/mol) |
| --- | --- |
| CC(C)(C)C/N=C/CC(=O)O | 0 |
| CC(C)(C)C/N=C\CC(=O)O | 19 |

**C12H10N2 (±3 kJ/mol)**

| isomer | ΔH relative to the lowest isomer listed (kJ/mol) |
| --- | --- |
| C(=N\c1ccccn1)/c1ccccc1 | 0 |
| C(=N\c1ccncc1)/c1ccccc1 | 15 |
| C(=C\c1ccccn1)/c1cccnc1 | 26 |
| C(=C\c1ccncn1)/c1ccccc1 | 12 |